Acidities of COc1ccc(CBO)cc1, calculated (isolated molecules, 298.15 K, ±0.5 kcal/mol)

ion formed: atom, deprotonation enthalpy (kcal/mol)
- COc1ccc(CB[O-])cc1: O, 355.5